**Enthalpies of isomers (calculated, isolated molecules, 298.15 K, ±1.3 kJ/mol)**

**C15H21ClF3NO3**

isomer                                                                        enthalpy above the lowest of these (kJ/mol)
CN(C)[C@@H]1[C@@H]2[C@@H]3CC[C@H](C(=O)O)C[C@@H]3C[C@@]2(OC(F)(F)F)[C@@H]1Cl  145
CN(C)[C@@H]1[C@@H]2[C@H]3CC[C@@H](C(=O)O)C[C@@H]3C[C@]2(OC(F)(F)F)[C@H]1Cl    0

**C5H4F3N3**

isomer               enthalpy above the lowest of these (kJ/mol)
Nc1ccc(C(F)(F)F)nn1  116
Nc1cnc(C(F)F)nc1F    74
Nc1cnc(C(F)(F)F)nc1  55
Nc1nccnc1C(F)(F)F    41
Nc1cnc(C(F)(F)F)cn1  37
FC(F)(F)Nc1ncccn1    18
Nc1ccnc(C(F)(F)F)n1  14
Nc1nccc(C(F)(F)F)n1  2
Nc1ncc(C(F)(F)F)cn1  0

**C14H18ClFO2Si**

isomer                                               enthalpy above the lowest of these (kJ/mol)
C[Si](C)(C)[C@@H]1C[C@@](Cl)(C=O)[C@]1(F)Oc1ccccc1   8
C[Si](C)(C)[C@@H]1C[C@](Cl)(C=O)[C@@]1(F)Oc1ccccc1   7
C[Si](C)(C)[C@@H]1C[C@](Cl)(C=O)[C@]1(F)Oc1ccccc1    6
C[Si](C)(C)[C@@H]1C[C@@](Cl)(C=O)[C@@]1(F)Oc1ccccc1  0

**C15H19F2N3O4**

isomer                                                         enthalpy above the lowest of these (kJ/mol)
CO[C@@H](CO)[C@@H]1CC[C@](C#N)(NC(=O)c2cc(C(F)F)on2)[C@@H]1C   5
CO[C@@H](CO)[C@@H]1CC[C@@](C#N)(NC(=O)c2cc(C(F)F)on2)[C@@H]1C  5
CO[C@@H](CO)[C@H]1CC[C@@](C#N)(NC(=O)c2cc(C(F)F)on2)[C@@H]1C   3
CO[C@@H](CO)[C@@H]1CC[C@](C#N)(NC(=O)c2cc(C(F)F)on2)[C@H]1C    0

**C11H13F2NO2**

isomer                     enthalpy above the lowest of these (kJ/mol)
CO/C(COc1ccccc1)=N\CC(F)F  15
CO/C(COc1ccccc1)=N/CC(F)F  0

**C8H14N8O4S**

isomer                                                enthalpy above the lowest of these (kJ/mol)
NS(=O)(=O)[C@@H]1[C@@H](NC(=O)c2nnn[nH]2)CCCN1/C=N\O  9
NS(=O)(=O)[C@@H]1[C@H](NC(=O)c2nnn[nH]2)CCCN1/C=N\O   7
NS(=O)(=O)[C@@H]1[C@@H](NC(=O)c2nnn[nH]2)CCCN1/C=N/O  2
NS(=O)(=O)[C@@H]1[C@H](NC(=O)c2nnn[nH]2)CCCN1/C=N/O   0